# Enthalpies of isomers, calculated (isolated molecules, 298.15 K)

## C18H31NOS (±4 kJ/mol)

isomer: ΔH relative to the lowest isomer listed (kJ/mol)
C1C[C@@H]2CC[C@@H]3[C@H](CNC4CCOCC4)CCS[C@H]3[C@@H]2C1: 109
O=C(N[C@@H]1CS[C@H]2CCCCCC[C@@H]2C1)C1CCCCC1: 0

## C10H11NO5 (±3 kJ/mol)

O=CCOCOCc1ccc([N+](=O)[O-])cc1: 272
Cc1ccc(COC(=O)OC[N+](=O)[O-])cc1: 131
CCOC(=O)OCc1ccc([N+](=O)[O-])cc1: 124
CC(=O)O[C@@H](NOc1ccccc1)C(=O)O: 0

## C9H5F3N2O (±3 kJ/mol)

Oc1cc(C(F)(F)F)cc2cnncc12: 6
FC(F)(F)c1ccnc(-c2ccco2)n1: 0

## C5H7NO2 (±0.8 kJ/mol)

CC(=O)/C=N\C(C)=O: 11
CC(=O)/C=N/C(C)=O: 0

## C8H12O2 (±0.8 kJ/mol)

COC(=O)C/C=C\C1CC1: 3
COC(=O)C/C=C/C1CC1: 0

## C8H13NO2 (±2 kJ/mol)

O=C(C[C@@H]1CO1)NCC1CC1: 100
CC(C)(C)CC(=O)/N=C/C=O: 0

## C12H16O2S (±3 kJ/mol)

CC(=O)O[C@@H](Cc1cccs1)C1CCC1: 127
CC(C)(C)[C@@H]1C(=O)OC[C@H]1c1cccs1: 48
COC(=O)[C@H]1CC[C@H](c2cccs2)CC1: 46
O=C(O)C[C@H]1CC[C@H](c2cccs2)CC1: 0

## C9H14O3 (±0.9 kJ/mol)

COC(=O)/C=C(/CCO)C1CC1: 9
COC(=O)/C=C(\CCO)C1CC1: 0